Calculated conformers (isolated molecules, atoms numbered as in the SMILES, hydrogens last, from a machine-learned potential, ±0.1 kcal/mol)

CNc1cnoc1S(=O)(=O)[C@@H]1N[C@@H](F)C[C@@H](OC)S1:

conformer: shape | energy above the lowest (kcal/mol)
1: C1-N2-C3-C4 -21°; O6-C7-S8-O9 30°; C7-S8-C11-N12 -172°; C15-C16-O17-C18 -165°; S8 on C11 axial; F14 on C13 equatorial; O17 on C16 equatorial; hydrogen bond N2-H···O10 2.19 Å | 0.00
2: C1-N2-C3-C4 -24°; O6-C7-S8-O9 42°; C7-S8-C11-N12 -65°; C15-C16-O17-C18 -168°; hydrogen bond N2-H···O10 2.19 Å | 1.24
3: C1-N2-C3-C4 23°; O6-C7-S8-O9 -41°; C7-S8-C11-N12 -169°; C15-C16-O17-C18 49°; S8 on C11 axial; F14 on C13 equatorial; O17 on C16 equatorial; hydrogen bond N2-H···O10 2.20 Å | 1.41
4: C1-N2-C3-C4 23°; O6-C7-S8-O9 -43°; C7-S8-C11-N12 -169°; C15-C16-O17-C18 -92°; S8 on C11 axial; F14 on C13 equatorial; O17 on C16 equatorial; hydrogen bond N2-H···O10 2.21 Å | 2.08
5: C1-N2-C3-C4 22°; O6-C7-S8-O9 -169°; C7-S8-C11-N12 -54°; C15-C16-O17-C18 -98°; S8 on C11 axial; F14 on C13 equatorial; O17 on C16 equatorial; hydrogen bond N2-H···O9 2.17 Å | 2.54

CNc1cnoc1S(=O)(=O)[C@@H]1N[C@@H](F)C[C@H](OC)S1:

1: C1-N2-C3-C4 -24°; O6-C7-S8-O9 41°; C7-S8-C11-N12 -67°; C15-C16-O17-C18 170°; hydrogen bond N2-H···O10 2.19 Å | 0.00
2: C1-N2-C3-C4 26°; O6-C7-S8-O9 45°; C7-S8-C11-N12 -70°; C15-C16-O17-C18 171°; hydrogen bond N2-H···O10 2.19 Å | 0.06
3: C1-N2-C3-C4 22°; O6-C7-S8-O9 -161°; C7-S8-C11-N12 -70°; C15-C16-O17-C18 171°; hydrogen bond N2-H···O9 2.20 Å | 0.49
4: C1-N2-C3-C4 -21°; O6-C7-S8-O9 160°; C7-S8-C11-N12 -173°; C15-C16-O17-C18 177°; S8 on C11 axial; F14 on C13 equatorial; O17 on C16 axial; hydrogen bond N2-H···O9 2.20 Å | 0.87
5: C1-N2-C3-C4 25°; O6-C7-S8-O9 -172°; C7-S8-C11-N12 162°; C15-C16-O17-C18 170°; hydrogen bond N2-H···O9 2.19 Å | 1.61

CNc1cnoc1S(=O)(=O)[C@@H]1N[C@H](F)C[C@H](OC)S1:

1: C1-N2-C3-C4 28°; O6-C7-S8-O9 51°; C7-S8-C11-N12 -32°; C15-C16-O17-C18 174°; S8 on C11 axial; F14 on C13 axial; O17 on C16 axial; hydrogen bond N2-H···O10 2.15 Å | 0.00
2: C1-N2-C3-C4 -29°; O6-C7-S8-O9 46°; C7-S8-C11-N12 -36°; C15-C16-O17-C18 174°; S8 on C11 axial; F14 on C13 axial; O17 on C16 axial; hydrogen bond N2-H···O10 2.18 Å | 1.58
3: C1-N2-C3-C4 22°; O6-C7-S8-O9 -30°; C7-S8-C11-N12 -63°; C15-C16-O17-C18 170°; hydrogen bond N2-H···O10 2.19 Å; hydrogen bond N12-H···O17 2.24 Å | 2.25
4: C1-N2-C3-C4 34°; O6-C7-S8-O9 32°; C7-S8-C11-N12 92°; C15-C16-O17-C18 57°; S8 on C11 axial; F14 on C13 axial; O17 on C16 axial; hydrogen bond N2-H···O10 2.15 Å | 2.54
5: C1-N2-C3-C4 22°; O6-C7-S8-O9 -158°; C7-S8-C11-N12 54°; C15-C16-O17-C18 162°; hydrogen bond N2-H···O9 2.20 Å; hydrogen bond N12-H···O17 2.24 Å | 2.86